Tautomers, calculated (isolated molecules, 298.15 K, machine-learned potential, ±0.018 eV)

| tautomer A | tautomer B | ΔH (A to B) (eV) | ΔG (A to B) (eV) | B at equilibrium (%) |
| --- | --- | --- | --- | --- |
| NC1CCN(O)C(=O)C1 | NC1C=C(O)N(O)CC1 | 0.990 | 0.985 | <1 |
| NCC1CCNC(=O)C1 | NCC1CCN=C(O)C1 | 0.402 | 0.415 | <1 |
| NCC1CCNC(=O)C1 | NCC1C=C(O)NCC1 | 0.939 | 0.950 | <1 |
| NCN1CCCCC1=O | NCN1CCCC=C1O | 0.989 | 1.019 | <1 |
| NN1CCC(F)CC1=O | NN1CCC(F)C=C1O | 0.818 | 0.866 | <1 |
| NN1CCC(S)CC1=O | NN1CCC(S)C=C1O | 0.848 | 0.904 | <1 |
| O=C1CC(Br)CCN1 | OC1=NCCC(Br)C1 | 0.400 | 0.412 | <1 |
| O=C1CC(Br)CCN1 | OC1=CC(Br)CCN1 | 0.779 | 0.781 | <1 |
| O=C1CC(CO)CCN1 | OCC1CCN=C(O)C1 | 0.423 | 0.436 | <1 |
| O=C1CC(CO)CCN1 | OCC1C=C(O)NCC1 | 0.904 | 0.924 | <1 |
| O=C1CC(Cl)CCN1 | OC1=CC(Cl)CCN1 | 0.818 | 0.813 | <1 |
| O=C1CC(Cl)CCN1 | OC1=NCCC(Cl)C1 | 0.404 | 0.407 | <1 |